Reaction energies (calculated, isolated molecules, 298.15 K, from a machine-learned potential, ±0.02 eV)

reaction: heat of reaction (eV)
- O=C(O)CO[SiH3] + methylamine (CN) = CNC(=O)CO[SiH3] + water (O): -0.440